**Calculated isomers (isolated molecules, 298.15 K, ±1 kJ/mol)**

**C8H14F3NO2**

isomer: relative enthalpy (kJ/mol)
CO[C@]1(OC(F)(F)F)C[C@H](C(C)C)N1: 0
CO[C@]1(OC(F)(F)F)C[C@@H](C(C)C)N1: 5

**C8H17PS**

CS[C@H]1CC[C@H](P(C)C)C1: 0
CS[C@H]1CC[C@@H](P(C)C)C1: 1

**C8H13N3O2**

N#C[C@H]1CN(/C=N/O)C[C@H]1CCO: 0
N#C[C@H]1CN(/C=N/O)C[C@@H]1CCO: 1
N#C[C@H]1CN(/C=N\O)C[C@H]1CCO: 4
N#C[C@H]1CN(/C=N\O)C[C@@H]1CCO: 6